Electron affinities of radicals (calculated, gas phase, 298.15 K, from a machine-learned potential, ±0.5 kcal/mol)

radical: anion; electron affinity (kcal/mol)
CC[CH]C(=O)C=CCC(C)(C)C: CC[CH-]C(=O)C=CCC(C)(C)C; 44.0
[CH2]C(=O)Oc1ccc(OC)cc1: [CH2-]C(=O)Oc1ccc(OC)cc1; 48.6